## Bond strengths (calculated, isolated molecules, 298.15 K, machine-learned potential, ±0.02 eV)

### Brc1cccc(CCCc2ccccc2)c1

bond	radicals formed	bond dissociation enthalpy (eV)
C-H	Brc1[c]ccc(CCCc2ccccc2)c1 + hydrogen atom, [H]	4.955
C-H	Brc1[c]c(CCCc2ccccc2)ccc1 + hydrogen atom, [H]	4.932
C-H	Brc1cc[c]c(CCCc2ccccc2)c1 + hydrogen atom, [H]	4.896
C-H	Brc1cccc(CCCc2cc[c]cc2)c1 + hydrogen atom, [H]	4.895
C-H	Brc1c[c]cc(CCCc2ccccc2)c1 + hydrogen atom, [H]	4.879
C-H	Brc1cccc(CCCc2c[c]ccc2)c1 + hydrogen atom, [H]	4.874
C-H	Brc1cccc(CCCc2[c]cccc2)c1 + hydrogen atom, [H]	4.860
C-C	Brc1c[c]ccc1 + [CH2]CCc1ccccc1	4.523
C-C	[CH2]CCc1cccc(Br)c1 + phenyl radical, [c]1ccccc1	4.504
C-H	Brc1cccc(C[CH]Cc2ccccc2)c1 + hydrogen atom, [H]	4.290
C-H	Brc1cccc(CC[CH]c2ccccc2)c1 + hydrogen atom, [H]	3.842
C-H	Brc1cccc([CH]CCc2ccccc2)c1 + hydrogen atom, [H]	3.788
C-Br	bromine atom, [Br] + [c]1cccc(CCCc2ccccc2)c1	3.577
C-C	[CH2]c1cccc(Br)c1 + [CH2]Cc1ccccc1	3.432
C-C	[CH2]Cc1cccc(Br)c1 + benzyl radical, [CH2]c1ccccc1	3.424

### C#CCCc1cccc(-c2ccccc2)c1

bond	radicals formed	bond dissociation enthalpy (eV)
C-H	[C]#CCCc1cccc(-c2ccccc2)c1 + hydrogen atom, [H]	5.770
C-C	[C]#C + [CH2]Cc1cccc(-c2ccccc2)c1	5.449
C-C	C#CCCc1c[c]ccc1 + phenyl radical, [c]1ccccc1	5.120
C-H	C#CCCc1cccc(-c2cc[c]cc2)c1 + hydrogen atom, [H]	4.896
C-H	C#CCCc1cc[c]c(-c2ccccc2)c1 + hydrogen atom, [H]	4.890
C-H	C#CCCc1[c]ccc(-c2ccccc2)c1 + hydrogen atom, [H]	4.888
C-H	C#CCCc1cccc(-c2[c]cccc2)c1 + hydrogen atom, [H]	4.881
C-H	C#CCCc1[c]c(-c2ccccc2)ccc1 + hydrogen atom, [H]	4.879
C-H	C#CCCc1c[c]cc(-c2ccccc2)c1 + hydrogen atom, [H]	4.879
C-H	C#CCCc1cccc(-c2c[c]ccc2)c1 + hydrogen atom, [H]	4.877
C-C	C#CC[CH2] + [c]1cccc(-c2ccccc2)c1	4.502
C-H	C#CC[CH]c1cccc(-c2ccccc2)c1 + hydrogen atom, [H]	3.886
C-H	C#C[CH]Cc1cccc(-c2ccccc2)c1 + hydrogen atom, [H]	3.875
C-C	C#C[CH2] + [CH2]c1cccc(-c2ccccc2)c1	2.900

### C#CCCc1cccc(C#N)c1

bond	radicals formed	bond dissociation enthalpy (eV)
C-C	C#CCCc1c[c]ccc1 + [C]#N	5.803
C-H	[C]#CCCc1cccc(C#N)c1 + hydrogen atom, [H]	5.785
C-C	[C]#C + [CH2]Cc1cccc(C#N)c1	5.441
C-H	C#CCCc1cc[c]c(C#N)c1 + hydrogen atom, [H]	4.975
C-H	C#CCCc1[c]c(C#N)ccc1 + hydrogen atom, [H]	4.956
C-H	C#CCCc1c[c]cc(C#N)c1 + hydrogen atom, [H]	4.912
C-H	C#CCCc1[c]ccc(C#N)c1 + hydrogen atom, [H]	4.893
C-C	C#CC[CH2] + N#Cc1c[c]ccc1	4.534
C-H	C#CC[CH]c1cccc(C#N)c1 + hydrogen atom, [H]	3.894
C-H	C#C[CH]Cc1cccc(C#N)c1 + hydrogen atom, [H]	3.888
C-C	C#C[CH2] + [CH2]c1cccc(C#N)c1	2.906

### C#CCCc1cccc(C=O)c1

bond	radicals formed	bond dissociation enthalpy (eV)
C-H	[C]#CCCc1cccc(C=O)c1 + hydrogen atom, [H]	5.778
C-C	[C]#C + [CH2]Cc1cccc(C=O)c1	5.448
C-H	C#CCCc1cc[c]c(C=O)c1 + hydrogen atom, [H]	4.926
C-H	C#CCCc1[c]c(C=O)ccc1 + hydrogen atom, [H]	4.916
C-H	C#CCCc1c[c]cc(C=O)c1 + hydrogen atom, [H]	4.896
C-H	C#CCCc1[c]ccc(C=O)c1 + hydrogen atom, [H]	4.886
C-C	C#CC[CH2] + O=Cc1c[c]ccc1	4.512
C-C	C#CCCc1c[c]ccc1 + formyl radical, [CH]=O	4.299
C-H	C#CCCc1cccc([C]=O)c1 + hydrogen atom, [H]	3.945
C-H	C#C[CH]Cc1cccc(C=O)c1 + hydrogen atom, [H]	3.887
C-H	C#CC[CH]c1cccc(C=O)c1 + hydrogen atom, [H]	3.883
C-C	C#C[CH2] + [CH2]c1cccc(C=O)c1	2.899

### C#CCCc1cccc(OC(C)=O)c1

bond	radicals formed	bond dissociation enthalpy (eV)
C-H	[C]#CCCc1cccc(OC(C)=O)c1 + hydrogen atom, [H]	5.777
C-C	[C]#C + [CH2]Cc1cccc(OC(C)=O)c1	5.446
C-H	C#CCCc1cc[c]c(OC(C)=O)c1 + hydrogen atom, [H]	4.954
C-H	C#CCCc1[c]ccc(OC(C)=O)c1 + hydrogen atom, [H]	4.915
C-H	C#CCCc1[c]c(OC(C)=O)ccc1 + hydrogen atom, [H]	4.914
C-H	C#CCCc1c[c]cc(OC(C)=O)c1 + hydrogen atom, [H]	4.897
C-C	C#CC[CH2] + CC(=O)Oc1c[c]ccc1	4.517
C-O	C#CCCc1c[c]ccc1 + CC([O])=O	4.342
C-H	C#CCCc1cccc(OC([CH2])=O)c1 + hydrogen atom, [H]	4.271
C-C	C#CCCc1cccc(O[C]=O)c1 + methyl radical, [CH3]	4.033
C-H	C#C[CH]Cc1cccc(OC(C)=O)c1 + hydrogen atom, [H]	3.892
C-H	C#CC[CH]c1cccc(OC(C)=O)c1 + hydrogen atom, [H]	3.868
C-O	C#CCCc1cccc([O])c1 + acetyl radical, C[C]=O	3.306
C-C	C#C[CH2] + [CH2]c1cccc(OC(C)=O)c1	2.902

### C#Cc1cccc(CCBr)c1

bond	radicals formed	bond dissociation enthalpy (eV)
C-C	[C]#C + BrCCc1c[c]ccc1	6.056
C-H	[C]#Cc1cccc(CCBr)c1 + hydrogen atom, [H]	5.679
C-H	C#Cc1[c]ccc(CCBr)c1 + hydrogen atom, [H]	4.957
C-H	C#Cc1[c]c(CCBr)ccc1 + hydrogen atom, [H]	4.944
C-H	C#Cc1cc[c]c(CCBr)c1 + hydrogen atom, [H]	4.902
C-H	C#Cc1c[c]cc(CCBr)c1 + hydrogen atom, [H]	4.898
C-C	C#Cc1c[c]ccc1 + [CH2]CBr	4.380
C-H	C#Cc1cccc(C[CH]Br)c1 + hydrogen atom, [H]	4.300
C-H	C#Cc1cccc([CH]CBr)c1 + hydrogen atom, [H]	3.779
C-C	C#Cc1cccc([CH2])c1 + [CH2]Br	3.384
C-Br	C#Cc1cccc(C[CH2])c1 + bromine atom, [Br]	3.103